## Reaction enthalpies from bond strengths, calculated (isolated molecules, 298.15 K, bond dissociation enthalpies in kJ/mol, ±2 kJ/mol)

CSC(NCN)C(=O)O + Cl (hydrogen chloride) -> CSC(NC(N)Cl)C(=O)O + [H][H] (hydrogen); broken C-H in CSC(NCN)C(=O)O 382, Cl-H in Cl (hydrogen chloride) 431; formed C-Cl in CSC(NC(N)Cl)C(=O)O 329, H-H in [H][H] (hydrogen) 435; ΔH 813 - 764 = 49 kJ/mol